## Bonds broken and formed, calculated (isolated molecules, 298.15 K, bond dissociation enthalpies in kcal/mol, from a machine-learned potential, ±0.6 kcal/mol)

c1ccc(-c2cocc2-c2ccccc2)cc1 + ClCl → Clc1ccccc1 + Clc1cocc1-c1ccccc1; broken C-C in c1ccc(-c2cocc2-c2ccccc2)cc1 124.8, Cl-Cl in ClCl 57.8; formed C-Cl in Clc1ccccc1 96.9, C-Cl in Clc1cocc1-c1ccccc1 100.2; ΔH 182.6 - 197.1 = -14.5 kcal/mol

C#Cc1cscc1-c1ccccc1 + O → C#Cc1cscc1O + c1ccccc1; broken C-C in C#Cc1cscc1-c1ccccc1 121.6, O-H in O 118.6; formed C-O in C#Cc1cscc1O 114.0, C-H in c1ccccc1 112.6; ΔH 240.2 - 226.6 = 13.6 kcal/mol

C#Cc1cscc1Br + S → C#CS + Brc1ccsc1; broken C-C in C#Cc1cscc1Br 143.2, S-H in S 90.9; formed C-S in C#CS 107.5, C-H in Brc1ccsc1 117.0; ΔH 234.1 - 224.5 = 9.6 kcal/mol